## Effects of one substituent (calculated, isolated molecules, 298.15 K, ±0.02 eV)

### Bond dissociation enthalpy

substituent: molecule | product | bond dissociation enthalpy (eV)
ethynyl: C#CCS(=O)(=O)NCCC | C#CCS(=O)(=O)N[CH]CC + [H] | 4.103
carboxy: CCCNS(=O)(=O)CC(=O)O | CC[CH]NS(=O)(=O)CC(=O)O + [H] | 4.103
methyl: CCCNS(=O)(=O)CC | CC[CH]NS(=O)(=O)CC + [H] | 4.103
nitro: CCCNS(=O)(=O)C[N+](=O)[O-] | CC[CH]NS(=O)(=O)C[N+](=O)[O-] + [H] | 4.110
fluoro: CCCNS(=O)(=O)CF | CC[CH]NS(=O)(=O)CF + [H] | 4.111
carbamoyl: CCCNS(=O)(=O)CC(N)=O | CC[CH]NS(=O)(=O)CC(N)=O + [H] | 4.112
cyano: CCCNS(=O)(=O)CC#N | CC[CH]NS(=O)(=O)CC#N + [H] | 4.115
acetamido: CCCNS(=O)(=O)CNC(C)=O | CC[CH]NS(=O)(=O)CNC(C)=O + [H] | 4.132

### Hydrolysis of the sulfonate or sulfate with O

substituent: molecule | product | reaction enthalpy (eV)
difluoromethyl: O=S(=O)(O)OCC(F)F | O=S(=O)(O)O + OCC(F)F | 0.062
acetoxy: CC(=O)OCOS(=O)(=O)O | CC(=O)OCO + O=S(=O)(O)O | 0.099
methylsulfonyl: CS(=O)(=O)COS(=O)(=O)O | CS(=O)(=O)CO + O=S(=O)(O)O | 0.158
4-pyridyl: O=S(=O)(O)OCc1ccncc1 | O=S(=O)(O)O + OCc1ccncc1 | 0.178
4-chlorophenyl: O=S(=O)(O)OCc1ccc(Cl)cc1 | O=S(=O)(O)O + OCc1ccc(Cl)cc1 | 0.258
benzyl: O=S(=O)(O)OCCc1ccccc1 | O=S(=O)(O)O + OCCc1ccccc1 | 0.283
methoxymethyl: COCCOS(=O)(=O)O | COCCO + O=S(=O)(O)O | 0.354
dimethylamino: CN(C)COS(=O)(=O)O | CN(C)CO + O=S(=O)(O)O | 0.390

### Proton affinity

substituent: molecule | product | proton affinity (eV)
nitro: CC(=O)COC(=O)C[N+](=O)[O-] | CC(=O)COC(=[OH+])C[N+](=O)[O-] | 8.479
H: CC(=O)COC(C)=O | CC(=O)COC(C)=[OH+] | 8.775
mercapto: CC(=O)COC(=O)CS | CC(=O)COC(=[OH+])CS | 8.786
ethyl: CCCC(=O)OCC(C)=O | CCCC(=[OH+])OCC(C)=O | 8.863
methoxy: COCC(=O)OCC(C)=O | COCC(=[OH+])OCC(C)=O | 8.931
cyclopropyl: CC(=O)COC(=O)CC1CC1 | CC(=O)COC(=[OH+])CC1CC1 | 8.969
hydroxymethyl: CC(=O)COC(=O)CCO | CC(=O)COC(=[OH+])CCO | 9.064
azidocarbonyl: CC(=O)COC(=O)CC(=O)N=[N+]=[N-] | CC(=O)COC(=[OH+])CC(=O)N=[N+]=[N-] | 9.085